Geometry of CCO[C@H]1COC[C@@H](C)C1, C8H16O2 (calculated, isolated molecules, Å, at the energy minimum)

Rotational constants (GHz): 2.488, 0.719, 0.587

26
CCO[C@H]1COC[C@@H](C)C1 C8H16O2
O 0.725 -1.304 -1.002
H 3.722 -2.726 -1.047
H -2.770 0.550 0.560
H -1.128 -0.237 -2.497
H 2.604 -0.507 -1.265
C -0.884 1.518 0.919
H -0.249 1.886 2.955
H -1.804 -0.932 -1.010
H 2.309 -1.216 0.329
C 2.650 -2.663 -1.225
H -2.769 2.283 0.180
C -0.035 0.264 0.723
C -1.174 1.778 2.389
H 0.933 0.386 1.211
C -2.176 1.371 0.133
H -0.344 2.374 0.502
C 0.128 -0.046 -0.759
H -1.760 2.687 2.522
C 2.115 -1.337 -0.742
O -1.938 1.122 -1.239
H -0.535 -0.591 1.192
H 2.464 -2.779 -2.291
H -1.735 0.948 2.822
C -1.236 -0.090 -1.426
H 2.162 -3.481 -0.699
H 0.725 0.743 -1.236